**Calculated enthalpies of isomers of C15H22N5OP (gas phase, 298.15 K, ±0.3 kcal/mol)**

isomer                                                relative enthalpy (kcal/mol)
C#Cc1nn[nH]c1/C(=C/[C@@]12NC[C@@H]1CNC[C@H]2P(C)C)OC  0.0
C#Cc1nn[nH]c1/C(=C\[C@@]12NC[C@H]1CNC[C@@H]2P(C)C)OC  9.5
C#Cc1nn[nH]c1/C(=C/[C@@]12NC[C@H]1CNC[C@H]2P(C)C)OC   10.8
C#Cc1nn[nH]c1/C(=C/[C@@]12NC[C@H]1CNC[C@@H]2P(C)C)OC  11.9